Exchange of bromine for amino with N by substituent (calculated, gas phase, 298.15 K, from a machine-learned potential, ±1.8 kJ/mol):

substituent: molecule | product | reaction enthalpy (kJ/mol)
hydroxymethyl: OCCCCBr | NCCCCO + Br | 13.9
methylsulfonyl: CS(=O)(=O)CCCBr | CS(=O)(=O)CCCN + Br | 18.8
cyano: N#CCCCBr | N#CCCCN + Br | 19.5
2-hydroxyethyl: OCCCCCBr | NCCCCCO + Br | 19.7
trifluoromethyl: FC(F)(F)CCCBr | NCCCC(F)(F)F + Br | 20.0
methylsulfinyl: CS(=O)CCCBr | CS(=O)CCCN + Br | 20.2
trifluoromethoxy: FC(F)(F)OCCCBr | NCCCOC(F)(F)F + Br | 21.2
oxiranyl: BrCCCC1CO1 | NCCCC1CO1 + Br | 21.8
difluoromethyl: FC(F)CCCBr | NCCCC(F)F + Br | 22.1
cyanomethyl: N#CCCCCBr | N#CCCCCN + Br | 22.7
chloro: ClCCCBr | NCCCCl + Br | 22.7
fluoro: FCCCBr | NCCCF + Br | 23.0
dimethylamino: CN(C)CCCBr | CN(C)CCCN + Br | 23.6
carboxy: O=C(O)CCCBr | NCCCC(=O)O + Br | 23.8
silyl: [SiH3]CCCBr | NCCC[SiH3] + Br | 24.6
mercapto: SCCCBr | NCCCS + Br | 24.8
H: CCCBr | CCCN + Br | 25.4
phenoxy: BrCCCOc1ccccc1 | NCCCOc1ccccc1 + Br | 25.5
4-chlorophenyl: Clc1ccc(CCCBr)cc1 | NCCCc1ccc(Cl)cc1 + Br | 25.6
chloromethyl: ClCCCCBr | NCCCCCl + Br | 25.7
amino: NCCCBr | NCCCN + Br | 25.7
methyl: CCCCBr | CCCCN + Br | 25.8
ethyl: CCCCCBr | CCCCCN + Br | 25.8
4-fluorophenyl: Fc1ccc(CCCBr)cc1 | NCCCc1ccc(F)cc1 + Br | 25.8
isopropyl: CC(C)CCCBr | CC(C)CCCN + Br | 25.9
cyclobutyl: BrCCCC1CCC1 | NCCCC1CCC1 + Br | 25.9
propargyl: C#CCCCCBr | C#CCCCCN + Br | 26.2
trimethylsilyl: C[Si](C)(C)CCCBr | C[Si](C)(C)CCCN + Br | 26.2
benzyl: BrCCCCc1ccccc1 | NCCCCc1ccccc1 + Br | 26.3
propynyl: CC#CCCCBr | CC#CCCCN + Br | 26.3
fluoromethyl: FCCCCBr | NCCCCF + Br | 26.4
isopropenyl: C=C(C)CCCBr | C=C(C)CCCN + Br | 26.5
phenyl: BrCCCc1ccccc1 | NCCCc1ccccc1 + Br | 26.9
methoxy: COCCCBr | COCCCN + Br | 26.9
allyl: C=CCCCCBr | C=CCCCCN + Br | 26.9
cyclopropyl: BrCCCC1CC1 | NCCCC1CC1 + Br | 27.7
methoxymethyl: COCCCCBr | COCCCCN + Br | 27.8
2-furyl: BrCCCc1ccco1 | NCCCc1ccco1 + Br | 27.8
4-aminophenyl: Nc1ccc(CCCBr)cc1 | NCCCc1ccc(N)cc1 + Br | 28.3
aminomethyl: NCCCCBr | NCCCCN + Br | 29.0